Calculated reaction enthalpies from bond strengths (isolated molecules, 298.15 K, bond dissociation enthalpies in kJ/mol, from a machine-learned potential, ±2 kJ/mol):

CC(=O)CNC(=O)C(N)N(C)C + [H][H] -> CC=O + CNC(=O)C(N)N(C)C; broken C-C in CC(=O)CNC(=O)C(N)N(C)C 323, H-H in [H][H] 435; formed C-H in CC=O 373, C-H in CNC(=O)C(N)N(C)C 390; ΔH 758 - 763 = -5 kJ/mol